## Computed reaction thermochemistry (gas phase, 298.15 K, machine-learned potential, ±0.8 kcal/mol)

reaction: type; heat of reaction (kcal/mol); Gibbs energy of reaction (kcal/mol); log10 K
NCNC(=S)NC(=O)O + CO (methanol) = COC(=O)NC(=S)NCN + O (water): esterification with methanol; -5.0; -3.9; 2.9
NCNC(=S)NC(=O)O + O (water) = NCNC(N)=S + O=C(O)O: hydrolysis of the C(=O)-N bond; 6.3; 5.3; -3.9
NCNC(=S)NC(=O)O + ClCl (chlorine) = NC(Cl)NC(=S)NC(=O)O + Cl (hydrogen chloride): chlorination of a saturated carbon; -29.6; -29.2; 21.4
NCNC(=S)NC(=O)O + CN (methylamine) = CNC(=O)NC(=S)NCN + O (water): condensation of the acid with methylamine; -4.1; -4.6; 3.4
NCNC(=S)NCC(=O)O + C (methane) = CC(=O)O (acetic acid) + CNC(=S)NCN: exchange of groups with methane; 2.4; -0.6; 0.4
NCNC(=S)NCC(=O)O + ClCl (chlorine) = NC(Cl)NC(=S)NCC(=O)O + Cl (hydrogen chloride): chlorination of a saturated carbon; -32.4; -31.7; 23.2
NCNC(=S)NCC(=O)O + ClCl (chlorine) = NCNC(=S)NC(Cl)C(=O)O + Cl (hydrogen chloride): chlorination of a saturated carbon; -25.6; -26.0; 19.1
NCNC(=S)NCC(=O)O + CO (methanol) = COC(=O)CNC(=S)NCN + O (water): esterification with methanol; -4.6; -4.0; 3.0
NCNC(=S)NCC(=O)O + C (methane) = CCNC(=S)NCN + O=CO (formic acid): exchange of groups with methane; 8.2; 6.1; -4.5
NCNC(=S)NCC(=O)O + CN (methylamine) = CNC(=O)CNC(=S)NCN + O (water): condensation of the acid with methylamine; -9.5; -8.4; 6.2
NCNC(=S)NCC(=O)O = CNC(=S)NCN + O=C=O (carbon dioxide): loss of carbon dioxide; -6.7; -17.7; 12.9
NCNC(=S)NOC(F)(F)F + ClCl (chlorine) = NC(Cl)NC(=S)NOC(F)(F)F + Cl (hydrogen chloride): chlorination of a saturated carbon; -28.8; -28.2; 20.7
Nc1ccc(NC(=S)NC2CCC2)cc1 + ClCl (chlorine) = Nc1ccc(NC(=S)NC2(Cl)CCC2)cc1 + Cl (hydrogen chloride): chlorination of a saturated carbon; -30.2; -28.7; 21.0
Nc1ccc(NC(=S)NC2CCC2)cc1 + O[N+](=O)[O-] (nitric acid) = Nc1ccc(NC(=S)NC2CCC2)cc1[N+](=O)[O-] + O (water): nitration of the aromatic ring with nitric acid; -30.7; -29.0; 21.2
Nc1ccc(NC(=S)NC2CCC2)cc1 + ClCl (chlorine) = Nc1ccc(NC(=S)NC2CC(Cl)C2)cc1 + Cl (hydrogen chloride): chlorination of a saturated carbon; -31.5; -30.6; 22.5
Nc1ccc(NC(=S)NC2CCC2)cc1 + O[N+](=O)[O-] (nitric acid) = Nc1ccc(NC(=S)NC2CCC2)c([N+](=O)[O-])c1 + O (water): nitration of the aromatic ring with nitric acid; -28.2; -25.7; 18.9
Nc1ccc(NC(=S)NC2CCC2)cc1 + ClCl (chlorine) = Nc1ccc(NC(=S)NC2CCC2)c(Cl)c1 + Cl (hydrogen chloride): chlorination of the aromatic ring; -28.7; -27.7; 20.3
Nc1ccc(NC(=S)NC2CCC2)cc1 + ClCl (chlorine) = Nc1ccc(NC(=S)NC2CCC2)cc1Cl + Cl (hydrogen chloride): chlorination of the aromatic ring; -29.9; -28.9; 21.2
Nc1ccc(NC(=S)NC2CCC2)cc1 + [H][H] (hydrogen) = CCCCNC(=S)Nc1ccc(N)cc1: opening of the four-membered ring with hydrogen; -32.5; -25.3; 18.5
Nc1ccc(NC(=S)NC2CCC2)cc1 + [H][H] (hydrogen) = CCC(C)NC(=S)Nc1ccc(N)cc1: opening of the four-membered ring with hydrogen; -35.6; -28.2; 20.7
Nc1ccc(NC(=S)NS)cc1 + ClCl (chlorine) = Nc1ccc(NC(=S)NS)cc1Cl + Cl (hydrogen chloride): chlorination of the aromatic ring; -30.2; -29.4; 21.5
Nc1ccc(NC(=S)NS)cc1 + ClCl (chlorine) = Nc1ccc(NC(=S)NS)c(Cl)c1 + Cl (hydrogen chloride): chlorination of the aromatic ring; -30.2; -29.3; 21.5
Nc1ccc(NC(=S)NS)cc1 + O[N+](=O)[O-] (nitric acid) = Nc1ccc(NC(=S)NS)cc1[N+](=O)[O-] + O (water): nitration of the aromatic ring with nitric acid; -32.6; -30.8; 22.6
Nc1ccc(NC(=S)NS)cc1 + O[N+](=O)[O-] (nitric acid) = Nc1ccc(NC(=S)NS)c([N+](=O)[O-])c1 + O (water): nitration of the aromatic ring with nitric acid; -30.4; -28.4; 20.9
Nc1ccc(NC(=S)N[SiH3])cc1 + O[N+](=O)[O-] (nitric acid) = Nc1ccc(NC(=S)N[SiH3])c([N+](=O)[O-])c1 + O (water): nitration of the aromatic ring with nitric acid; -27.6; -25.4; 18.6
Nc1ccc(NC(=S)N[SiH3])cc1 + ClCl (chlorine) = Nc1ccc(NC(=S)N[SiH3])cc1Cl + Cl (hydrogen chloride): chlorination of the aromatic ring; -29.7; -28.8; 21.1
Nc1ccc(NC(=S)N[SiH3])cc1 + ClCl (chlorine) = Nc1ccc(NC(=S)N[SiH3])c(Cl)c1 + Cl (hydrogen chloride): chlorination of the aromatic ring; -28.5; -27.6; 20.2
Nc1ccc(NC(=S)N[SiH3])cc1 + O[N+](=O)[O-] (nitric acid) = Nc1ccc(NC(=S)N[SiH3])cc1[N+](=O)[O-] + O (water): nitration of the aromatic ring with nitric acid; -30.3; -28.5; 20.9